Isomers (calculated, gas phase, 298.15 K)

C11H23F2N3O4S2 (±0.014 eV)

isomer                                                      relative enthalpy (eV)
CN[C@@]1(C(F)F)SC[C@@H]([C@@H](CN)CO)CN1[C@H](O)S(C)(=O)=O  0.035
CN[C@@]1(C(F)F)SC[C@@H]([C@H](CN)CO)CN1[C@H](O)S(C)(=O)=O   0.000

C10H11N9O2S (±0.04 eV)

isomer                                relative enthalpy (eV)
NCOCc1c(C/N=N/c2[nH]cnc2S)nnc2onnc12  1.990
COc1nnc2nsnc2c1N(C)CNC(=O)c1cnn[nH]1  0.000